Conformers of C#CC[C@](O)(C#N)CC=C (computed, gas phase, atoms numbered as in the SMILES, hydrogens last, ±0.1 kcal/mol):

{"conformer": "1", "shape": "C2-C3-C4-O5 180°; C3-C4-O5-H14 166°; C3-C4-C8-C9 -177°; C4-C8-C9-C10 106°", "delta_e_kcal_per_mol": 0.00}
{"conformer": "2", "shape": "C2-C3-C4-O5 -66°; C3-C4-O5-H14 164°; C3-C4-C8-C9 -179°; C4-C8-C9-C10 105°", "delta_e_kcal_per_mol": 0.57}
{"conformer": "3", "shape": "C2-C3-C4-O5 55°; C3-C4-O5-H14 -53°; C3-C4-C8-C9 -180°; C4-C8-C9-C10 -117°", "delta_e_kcal_per_mol": 0.91}
{"conformer": "4", "shape": "C2-C3-C4-O5 -58°; C3-C4-O5-H14 52°; C3-C4-C8-C9 61°; C4-C8-C9-C10 -115°", "delta_e_kcal_per_mol": 1.14}
{"conformer": "5", "shape": "C2-C3-C4-O5 -66°; C3-C4-O5-H14 175°; C3-C4-C8-C9 61°; C4-C8-C9-C10 -114°", "delta_e_kcal_per_mol": 1.92}